## Computed bonds broken and formed (gas phase, 298.15 K, bond dissociation enthalpies in kJ/mol, ±2 kJ/mol)

CC1CCC(C#N)CC1 + F (hydrogen fluoride) -> N#CC1CCC(F)CC1 + C (methane); broken C-C in CC1CCC(C#N)CC1 374.6, F-H in F (hydrogen fluoride) 570.3; formed C-F in N#CC1CCC(F)CC1 483.7, C-H in C (methane) 438.0; ΔH 944.9 - 921.7 = 23.2 kJ/mol

CC1CCC(CN)CC1 + Cl (hydrogen chloride) -> CC1CCC(Cl)CC1 + CN (methylamine); broken C-C in CC1CCC(CN)CC1 340.9, Cl-H in Cl (hydrogen chloride) 431.1; formed C-Cl in CC1CCC(Cl)CC1 361.4, C-H in CN (methylamine) 387.8; ΔH 772.0 - 749.2 = 22.8 kJ/mol